Bond dissociation enthalpy by substituent (calculated, gas phase, 298.15 K, from a machine-learned potential, ±0.5 kcal/mol):

substituent,molecule,product,bond dissociation enthalpy (kcal/mol)
H,NC(=O)c1ncccn1,NC(=O)c1n[c]ccn1 + [H],106.7
ethyl,CCc1ccnc(C(N)=O)n1,CCc1c[c]nc(C(N)=O)n1 + [H],107.1
isopropyl,CC(C)c1ccnc(C(N)=O)n1,CC(C)c1c[c]nc(C(N)=O)n1 + [H],107.2
methoxycarbonyl,COC(=O)c1ccnc(C(N)=O)n1,COC(=O)c1c[c]nc(C(N)=O)n1 + [H],107.3
cyclopropyl,NC(=O)c1nccc(C2CC2)n1,NC(=O)c1n[c]cc(C2CC2)n1 + [H],107.4
cyano,N#Cc1ccnc(C(N)=O)n1,N#Cc1c[c]nc(C(N)=O)n1 + [H],107.5
dimethylamino,CN(C)c1ccnc(C(N)=O)n1,CN(C)c1c[c]nc(C(N)=O)n1 + [H],107.6
amino,NC(=O)c1nccc(N)n1,NC(=O)c1n[c]cc(N)n1 + [H],107.9
methylthio,CSc1ccnc(C(N)=O)n1,CSc1c[c]nc(C(N)=O)n1 + [H],108.0
acetamido,CC(=O)Nc1ccnc(C(N)=O)n1,CC(=O)Nc1c[c]nc(C(N)=O)n1 + [H],108.4
carboxy,NC(=O)c1nccc(C(=O)O)n1,NC(=O)c1n[c]cc(C(=O)O)n1 + [H],108.6
methoxy,COc1ccnc(C(N)=O)n1,COc1c[c]nc(C(N)=O)n1 + [H],108.6